Conformers (computed, isolated molecules, atoms numbered as in the SMILES, hydrogens last, ±0.004 eV):

C[Si](C)(C)CC[C@H](Br)[C@@H]1CO1:

conformer: shape | relative energy (eV)
1: C1-Si2-C5-C6 62°; Si2-C5-C6-C7 -177°; C5-C6-C7-Br8 -69°; C6-C7-C9-C10 24° | 0.000
2: C1-Si2-C5-C6 -179°; Si2-C5-C6-C7 176°; C5-C6-C7-Br8 -174°; C6-C7-C9-C10 -96° | 0.013
3: C1-Si2-C5-C6 -38°; Si2-C5-C6-C7 -61°; C5-C6-C7-Br8 -62°; C6-C7-C9-C10 -93° | 0.033
4: C1-Si2-C5-C6 84°; Si2-C5-C6-C7 -59°; C5-C6-C7-Br8 -66°; C6-C7-C9-C10 23° | 0.037
5: C1-Si2-C5-C6 -60°; Si2-C5-C6-C7 -176°; C5-C6-C7-Br8 -160°; C6-C7-C9-C10 45° | 0.043

C[Si](C)(C)CC[C@H](Br)Oc1ccccc1:

1: C1-Si2-C5-C6 -63°; Si2-C5-C6-C7 -180°; C5-C6-C7-Br8 -175°; C6-C7-O9-C10 -161°; C7-O9-C10-C11 -10° | 0.000
2: C1-Si2-C5-C6 177°; Si2-C5-C6-C7 -178°; C5-C6-C7-Br8 -66°; C6-C7-O9-C10 -163°; C7-O9-C10-C11 175° | 0.014
3: C1-Si2-C5-C6 41°; Si2-C5-C6-C7 59°; C5-C6-C7-Br8 -179°; C6-C7-O9-C10 -162°; C7-O9-C10-C11 171° | 0.015
4: C1-Si2-C5-C6 -34°; Si2-C5-C6-C7 -72°; C5-C6-C7-Br8 -168°; C6-C7-O9-C10 -167°; C7-O9-C10-C11 -179° | 0.041
5: C1-Si2-C5-C6 180°; Si2-C5-C6-C7 178°; C5-C6-C7-Br8 -173°; C6-C7-O9-C10 -162°; C7-O9-C10-C11 -111° | 0.046

Cc1ccc([C@H](Br)CCBr)cc1:

1: C4-C5-C6-Br7 -121°; C5-C6-C8-C9 -57°; C6-C8-C9-Br10 -63° | 0.000
2: C4-C5-C6-Br7 -112°; C5-C6-C8-C9 -60°; C6-C8-C9-Br10 -179° | 0.052

Cc1ccc([C@H](Br)CCC(C)(C)C)cc1:

1: C4-C5-C6-Br7 69°; C5-C6-C8-C9 -63°; C6-C8-C9-C10 175°; C8-C9-C10-C11 57° | 0.000
2: C4-C5-C6-Br7 74°; C5-C6-C8-C9 -170°; C6-C8-C9-C10 -178°; C8-C9-C10-C11 -177° | 0.023
3: C4-C5-C6-Br7 -139°; C5-C6-C8-C9 59°; C6-C8-C9-C10 173°; C8-C9-C10-C11 -65° | 0.061
4: C4-C5-C6-Br7 -149°; C5-C6-C8-C9 61°; C6-C8-C9-C10 -174°; C8-C9-C10-C11 -57° | 0.065
5: C4-C5-C6-Br7 -102°; C5-C6-C8-C9 -57°; C6-C8-C9-C10 -69°; C8-C9-C10-C11 -45° | 0.100

Cc1ccc([C@H](Br)CCC(F)(F)F)cc1:

1: C4-C5-C6-Br7 -112°; C5-C6-C8-C9 -61°; C6-C8-C9-C10 -180°; C8-C9-C10-F11 -60° | 0.000
2: C4-C5-C6-Br7 67°; C5-C6-C8-C9 -175°; C6-C8-C9-C10 174°; C8-C9-C10-F11 59° | 0.001
3: C4-C5-C6-Br7 64°; C5-C6-C8-C9 -57°; C6-C8-C9-C10 -73°; C8-C9-C10-F11 -175° | 0.009
4: C4-C5-C6-Br7 64°; C5-C6-C8-C9 -178°; C6-C8-C9-C10 71°; C8-C9-C10-F11 -65° | 0.023
5: C4-C5-C6-Br7 -141°; C5-C6-C8-C9 60°; C6-C8-C9-C10 177°; C8-C9-C10-F11 179° | 0.033

Cc1ccc([C@H](Br)CCCCl)cc1:

1: C4-C5-C6-Br7 -115°; C5-C6-C8-C9 179°; C6-C8-C9-C10 50°; C8-C9-C10-Cl11 57° | 0.000
2: C4-C5-C6-Br7 -107°; C5-C6-C8-C9 -56°; C6-C8-C9-C10 -53°; C8-C9-C10-Cl11 -56° | 0.019
3: C4-C5-C6-Br7 73°; C5-C6-C8-C9 -61°; C6-C8-C9-C10 -179°; C8-C9-C10-Cl11 -65° | 0.026
4: C4-C5-C6-Br7 69°; C5-C6-C8-C9 -61°; C6-C8-C9-C10 180°; C8-C9-C10-Cl11 65° | 0.027
5: C4-C5-C6-Br7 -105°; C5-C6-C8-C9 -172°; C6-C8-C9-C10 -178°; C8-C9-C10-Cl11 -64° | 0.028